Proton affinities of O=S(=O)(Nc1cccc2c1CCNC2)c1ccccc1, computed (gas phase, 298.15 K, ±0.03 eV):

| ion formed | atom | proton affinity (eV) |
| --- | --- | --- |
| O=S(=O)(Nc1cccc2c1CC[NH2+]C2)c1ccccc1 | N | 9.858 |
| O=S(=[OH+])(Nc1cccc2c1CCNC2)c1ccccc1 | O | 8.694 |